**Bonds broken and formed (calculated, gas phase, 298.15 K, bond dissociation enthalpies in kJ/mol, ±2 kJ/mol)**

CP(C)C1CCOC1 + O (water) -> CP(C)C1COC(O)C1 + [H][H] (hydrogen); broken C-H in CP(C)C1CCOC1 391.3, O-H in O (water) 496.4; formed C-O in CP(C)C1COC(O)C1 414.0, H-H in [H][H] (hydrogen) 435.4; ΔH 887.7 - 849.4 = 38.3 kJ/mol